# Computed acidities (isolated molecules, 298.15 K, ±1.8 kJ/mol)

## N#CCC=CBr

ion formed: atom | deprotonation enthalpy (kJ/mol)
N#C[CH-]C=CBr: C | 1454

## NC(=O)C=CBr

[NH-]C(=O)C=CBr: N | 1467

## OB(O)C=CBr

[O-]B(O)C=CBr: O | 1461

## OCCC=CBr

[O-]CCC=CBr: O | 1542

## CC(=O)OC=CC#N

[CH2-]C(=O)OC=CC#N: C | 1454

## CS(=O)C=CC#N

[CH2-]S(=O)C=CC#N: C | 1500